Enthalpies of isomers (computed, isolated molecules, 298.15 K):

**C5H10O2S2 (±0.4 kcal/mol)**

{"isomer": "CSCO/C=C/[S@](C)=O", "relative_enthalpy_kcal_per_mol": 62.1}
{"isomer": "CCSSCCC(=O)O", "relative_enthalpy_kcal_per_mol": 0.0}
{"isomer": "COCCC(=S)OCS", "relative_enthalpy_kcal_per_mol": 43.0}
{"isomer": "CSCC(=O)C[S@](C)=O", "relative_enthalpy_kcal_per_mol": 38.4}
{"isomer": "OCCSSC[C@H]1CO1", "relative_enthalpy_kcal_per_mol": 47.4}
{"isomer": "C/C(=C\\[S@](C)=O)[S@](C)=O", "relative_enthalpy_kcal_per_mol": 65.8}

**C9H13N (±0.2 kcal/mol)**

{"isomer": "C#CC[C@H]1CCC=C[C@H]1N", "relative_enthalpy_kcal_per_mol": 0.7}
{"isomer": "C#CC[C@H]1CCC=C[C@@H]1N", "relative_enthalpy_kcal_per_mol": 0.0}

**C7H16S (±0.4 kcal/mol)**

{"isomer": "CCSCC(C)(C)C", "relative_enthalpy_kcal_per_mol": 0.0}
{"isomer": "CSCCC(C)(C)C", "relative_enthalpy_kcal_per_mol": 1.1}
{"isomer": "CS[C@H](C)CC(C)C", "relative_enthalpy_kcal_per_mol": 1.1}

**C9H10F3NO2 (±0.7 kcal/mol)**

{"isomer": "CC(=O)N[C@@H]1C=C[C@H](OC(F)(F)F)C=C1", "relative_enthalpy_kcal_per_mol": 0.0}
{"isomer": "C=C[C@H](OC/C=C/CC#N)OC(F)(F)F", "relative_enthalpy_kcal_per_mol": 32.0}